# Deprotonation enthalpies, computed (isolated molecules, 298.15 K, ±2 kJ/mol)

## OC1CCNC(F)C1

ion formed	atom	deprotonation enthalpy (kJ/mol)
[O-]C1CCNC(F)C1	O	1533.9

## C=CC(=O)COc1ccccc1

ion formed	atom	deprotonation enthalpy (kJ/mol)
C=CC(=O)[CH-]Oc1ccccc1	C	1473.8

## C=CCCC(C)C(=O)O

ion formed	atom	deprotonation enthalpy (kJ/mol)
C=CCCC(C)C(=O)[O-]	O	1433.9
C=CCC[C-](C)C(=O)O	C	1536.2

## O=[N+]([O-])c1cccnc1S

ion formed	atom	deprotonation enthalpy (kJ/mol)
O=[N+]([O-])c1cccnc1[S-]	S	1387.4

## N#Cc1cccc(NCC(N)=O)c1

ion formed	atom	deprotonation enthalpy (kJ/mol)
N#Cc1cccc([N-]CC(N)=O)c1	N	1424.6
N#Cc1cccc(NCC([NH-])=O)c1	N	1432.4
N#Cc1cccc(N[CH-]C(N)=O)c1	C	1490.3